Effects of one substituent, computed (isolated molecules, 298.15 K, ±0.5 kcal/mol):

Bond dissociation enthalpy:

substituent: molecule | product | bond dissociation enthalpy (kcal/mol)
- bromo: C#CCCCBr | C#CC[CH]CBr + [H] | 97.4
- methylthio: C#CCCCSC | C#CC[CH]CSC + [H] | 98.9
- hydroxymethyl: C#CCCCCO | C#CC[CH]CCO + [H] | 99.1
- tert-butyl: C#CCCCC(C)(C)C | C#CC[CH]CC(C)(C)C + [H] | 99.4
- aminomethyl: C#CCCCCN | C#CC[CH]CCN + [H] | 99.6
- nitro: C#CCCC[N+](=O)[O-] | C#CC[CH]C[N+](=O)[O-] + [H] | 100.2
- 2-hydroxyethyl: C#CCCCCCO | C#CC[CH]CCCO + [H] | 100.3
- amino: C#CCCCN | C#CC[CH]CN + [H] | 100.4
- carbamoyl: C#CCCCC(N)=O | C#CC[CH]CC(N)=O + [H] | 100.4
- formyl: C#CCCCC=O | C#CC[CH]CC=O + [H] | 100.5
- vinyl: C#CCCCC=C | C#CC[CH]CC=C + [H] | 100.7
- hydroxy: C#CCCCO | C#CC[CH]CO + [H] | 100.8
- acetoxy: C#CCCCOC(C)=O | C#CC[CH]COC(C)=O + [H] | 100.9
- methoxycarbonyl: C#CCCCC(=O)OC | C#CC[CH]CC(=O)OC + [H] | 100.9
- carboxy: C#CCCCC(=O)O | C#CC[CH]CC(=O)O + [H] | 100.9
- acetamido: C#CCCCNC(C)=O | C#CC[CH]CNC(C)=O + [H] | 101.0
- methoxy: C#CCCCOC | C#CC[CH]COC + [H] | 101.4
- fluoro: C#CCCCF | C#CC[CH]CF + [H] | 101.6
- ethynyl: C#CCCCC#C | C#CC[CH]CC#C + [H] | 101.6
- cyano: C#CCCCC#N | C#CC[CH]CC#N + [H] | 101.8

- aminomethyl: NCCCCC(N)=O | NCC[CH]CC(N)=O + [H] | 96.8
- methylsulfonyl: CS(=O)(=O)CCCC(N)=O | CS(=O)(=O)C[CH]CC(N)=O + [H] | 97.3
- bromo: NC(=O)CCCBr | NC(=O)C[CH]CBr + [H] | 97.8
- benzyl: NC(=O)CCCCc1ccccc1 | NC(=O)C[CH]CCc1ccccc1 + [H] | 97.9
- mercapto: NC(=O)CCCS | NC(=O)C[CH]CS + [H] | 98.0
- dimethylamino: CN(C)CCCC(N)=O | CN(C)C[CH]CC(N)=O + [H] | 98.0
- formyl: NC(=O)CCCC=O | NC(=O)C[CH]CC=O + [H] | 98.1
- amino: NCCCC(N)=O | NC[CH]CC(N)=O + [H] | 98.3
- 4-aminophenyl: NC(=O)CCCc1ccc(N)cc1 | NC(=O)C[CH]Cc1ccc(N)cc1 + [H] | 98.5
- allyl: C=CCCCCC(N)=O | C=CCC[CH]CC(N)=O + [H] | 98.6
- carboxy: NC(=O)CCCC(=O)O | NC(=O)C[CH]CC(=O)O + [H] | 98.7
- chloro: NC(=O)CCCCl | NC(=O)C[CH]CCl + [H] | 98.8
- H: CCCC(N)=O | C[CH]CC(N)=O + [H] | 98.8
- phenyl: NC(=O)CCCc1ccccc1 | NC(=O)C[CH]Cc1ccccc1 + [H] | 99.0
- methoxy: COCCCC(N)=O | COC[CH]CC(N)=O + [H] | 99.1
- fluoromethyl: NC(=O)CCCCF | NC(=O)C[CH]CCF + [H] | 99.2
- chloromethyl: NC(=O)CCCCCl | NC(=O)C[CH]CCCl + [H] | 99.3
- acetoxy: CC(=O)OCCCC(N)=O | CC(=O)OC[CH]CC(N)=O + [H] | 99.4
- fluoro: NC(=O)CCCF | NC(=O)C[CH]CF + [H] | 99.7
- cyano: N#CCCCC(N)=O | N#CC[CH]CC(N)=O + [H] | 101.3

Proton affinity:

substituent: molecule | product | proton affinity (kcal/mol)
- methylsulfonyl: CS(=O)(=O)c1ccnc(C#N)n1 | CS(=O)(=O)c1ccnc(C#N)[nH+]1 | 194.1
- chloro: N#Cc1nccc(Cl)n1 | N#Cc1nccc(Cl)[nH+]1 | 194.1
- bromo: N#Cc1nccc(Br)n1 | N#Cc1nccc(Br)[nH+]1 | 195.5
- formyl: N#Cc1nccc(C=O)n1 | N#Cc1nccc(C=O)[nH+]1 | 195.6
- hydroxy: N#Cc1nccc(O)n1 | N#Cc1nccc(O)[nH+]1 | 196.0
- acetyl: CC(=O)c1ccnc(C#N)n1 | CC(=O)c1ccnc(C#N)[nH+]1 | 200.0
- ethynyl: C#Cc1ccnc(C#N)n1 | C#Cc1ccnc(C#N)[nH+]1 | 201.3
- methoxy: COc1ccnc(C#N)n1 | COc1ccnc(C#N)[nH+]1 | 201.5
- methylthio: CSc1ccnc(C#N)n1 | CSc1ccnc(C#N)[nH+]1 | 203.2
- silyl: N#Cc1nccc([SiH3])n1 | N#Cc1nccc([SiH3])[nH+]1 | 204.1
- acetoxy: CC(=O)Oc1ccnc(C#N)n1 | CC(=O)Oc1ccnc(C#N)[nH+]1 | 204.8
- cyclopropyl: N#Cc1nccc(C2CC2)n1 | N#Cc1nccc(C2CC2)[nH+]1 | 206.3
- hydroxymethyl: N#Cc1nccc(CO)n1 | N#Cc1nccc(CO)[nH+]1 | 206.9
- dimethylamino: CN(C)c1ccnc(C#N)n1 | CN(C)c1ccnc(C#N)[nH+]1 | 212.9